A distorted molecule: calculated positions (Å) and forces (kcal/mol/Å, ±0.2); atoms in the order of the SMILES, hydrogens last

## CC(=O)C/C=C\C=C\F

Energy above the relaxed shape: 20.1 kcal/mol

atom x y z Fx Fy Fz
C1 2.090 1.007 -0.003 -58.5 -3.9 63.6
C2 2.006 -0.197 -0.821 -57.6 -29.1 59.8
O3 2.725 -0.462 -1.697 61.1 -13.1 -75.7
C4 0.888 -1.197 -0.418 10.6 -40.0 -72.0
C5 -0.370 -0.745 -1.114 -21.6 8.4 -29.4
C6 -1.433 -0.109 -0.547 36.9 -37.6 25.8
C7 -1.553 0.049 0.910 -77.0 28.2 -44.1
C8 -2.724 0.595 1.360 81.7 -14.1 19.8
F9 -2.715 0.846 2.703 -28.0 1.1 -16.4
H10 1.052 1.450 0.112 26.2 -9.8 -2.0
H11 2.728 1.712 -0.385 36.4 36.8 -21.7
H12 2.408 0.719 1.039 -5.9 6.1 -22.9
H13 0.815 -1.288 0.619 -7.5 0.4 38.4
H14 1.149 -2.273 -0.865 -6.5 54.8 22.6
H15 -0.401 -0.909 -2.241 4.1 5.7 37.6
H16 -2.314 0.104 -1.107 -6.9 8.2 -12.7
H17 -0.851 -0.295 1.598 26.3 -7.2 20.5
H18 -3.488 0.987 0.721 -13.8 5.2 8.6